Geometry, calculated (isolated molecules, Å, at the energy minimum)

C=CCC[SiH2]CC=C, C7H14Si

Rotational constants (GHz): 2.139, 0.965, 0.721

22
C7H14Si
H -0.047 2.122 -2.260
C 1.447 -0.077 -0.269
C 0.693 1.170 0.212
H -1.367 2.891 -0.407
C -2.497 -0.138 0.009
H -1.583 -2.035 0.125
Si -0.648 1.724 -0.966
H 1.865 0.114 -1.262
H -1.374 -0.488 -1.775
C 2.610 -1.621 1.324
H 3.422 -1.844 2.001
C -2.244 -1.313 0.587
H -3.168 0.554 0.507
H 3.331 0.273 0.817
C -1.882 0.335 -1.269
H 1.395 1.995 0.361
C 2.549 -0.465 0.666
H -2.695 -1.584 1.530
H 0.244 0.967 1.188
H -2.649 0.711 -1.951
H 1.843 -2.375 1.202
H 0.755 -0.916 -0.371

C=CCC[SiH2]CCl, C5H11ClSi

Rotational constants (GHz): 2.324, 1.032, 0.938

18
C5H11ClSi
H 1.243 0.778 -1.382
H -0.725 -2.349 0.516
Si 1.020 0.754 1.110
H -2.471 -0.486 0.172
C -0.157 -1.936 -1.450
C 1.427 1.483 -0.576
C -0.737 -1.623 -0.292
H -0.976 -0.224 2.124
H -0.153 -1.240 -2.279
H 0.316 -2.895 -1.605
C -1.405 -0.315 0.000
H 1.412 1.731 2.145
H -1.327 0.335 -0.873
C -0.810 0.387 1.231
Cl 0.378 2.911 -0.874
H 1.840 -0.466 1.275
H -1.333 1.330 1.402
H 2.457 1.826 -0.644

C=CC[SiH2]Br, C3H7BrSi

Rotational constants (GHz): 11.234, 0.825, 0.807

12
C3H7BrSi
H -0.232 -1.264 0.877
H -1.241 1.476 -0.109
H 1.833 1.627 0.062
C -1.681 -0.282 -1.143
C -0.110 -0.182 0.807
H 1.916 -0.528 -1.019
H -2.340 0.204 -1.847
Br 3.085 -0.525 1.754
H -1.537 -1.349 -1.248
Si 1.630 0.180 0.237
H -0.249 0.236 1.805
C -1.074 0.407 -0.176

C=CC[SiH2]C(=C)C, C6H12Si

Rotational constants (GHz): 2.697, 1.454, 1.228

19
C6H12Si
C 1.245 -0.476 -1.210
H -0.450 2.536 1.404
H 0.283 1.012 -2.519
C -0.185 0.434 1.356
H -1.790 -0.170 -2.904
H -1.642 -0.821 2.332
C -1.012 -0.607 -2.296
H -0.959 -1.507 0.854
C 0.138 0.032 -2.076
C -0.827 1.562 1.685
H 2.514 -0.052 1.174
H 1.078 -1.525 -0.955
H -1.200 -1.586 -1.873
H -0.001 -1.482 2.323
H -1.756 1.540 2.246
Si 1.398 0.515 0.382
H 1.694 1.930 0.069
C -0.730 -0.915 1.742
H 2.203 -0.420 -1.733

C=CC[SiH2]C(=O)OC, C5H10O2Si

Rotational constants (GHz): 2.628, 1.061, 0.883

18
C5H10O2Si
H -1.976 2.339 -0.750
H 1.493 1.123 -2.791
H -1.884 0.651 -1.259
C 0.556 0.873 -2.314
H -0.037 1.808 1.663
Si -0.967 0.898 0.970
C 1.337 -2.426 1.607
C -0.055 1.739 -1.506
O 0.758 -1.116 1.718
H -2.193 0.727 1.774
C -1.332 1.458 -0.774
H 2.057 -2.495 2.414
H 1.824 -2.540 0.643
C -0.178 -0.834 0.793
H 0.568 -3.187 1.709
O -0.510 -1.618 -0.068
H 0.133 -0.103 -2.512
H 0.407 2.702 -1.317